# Conformers of N#Cc1ccc(/C=C/C=C\C=C\CCO)cc1, computed (isolated molecules, atoms numbered as in the SMILES, hydrogens last, ±0.4 kJ/mol)

{"conformer": "1", "shape": "C5-C6-C7-C8 -175°; C7-C8-C9-C10 -179°; C9-C10-C11-C12 178°; C11-C12-C13-C14 103°; C12-C13-C14-O15 -64°", "delta_e_kj_per_mol": 0.00}
{"conformer": "2", "shape": "C5-C6-C7-C8 176°; C7-C8-C9-C10 180°; C9-C10-C11-C12 -179°; C11-C12-C13-C14 123°; C12-C13-C14-O15 63°", "delta_e_kj_per_mol": 4.18}
{"conformer": "3", "shape": "C5-C6-C7-C8 -1°; C7-C8-C9-C10 179°; C9-C10-C11-C12 -177°; C11-C12-C13-C14 9°; C12-C13-C14-O15 -65°", "delta_e_kj_per_mol": 6.33}
{"conformer": "4", "shape": "C5-C6-C7-C8 177°; C7-C8-C9-C10 -180°; C9-C10-C11-C12 -179°; C11-C12-C13-C14 -117°; C12-C13-C14-O15 66°", "delta_e_kj_per_mol": 6.49}
{"conformer": "5", "shape": "C5-C6-C7-C8 169°; C7-C8-C9-C10 -173°; C9-C10-C11-C12 41°; C11-C12-C13-C14 108°; C12-C13-C14-O15 55°", "delta_e_kj_per_mol": 10.26}